## Conformers (computed, gas phase, atoms numbered as in the SMILES, hydrogens last, machine-learned potential, ±0.4 kJ/mol)

### O=C/C=C/C=C\C=C/CCO

conformer: shape, relative energy (kJ/mol)
1: O1-C2-C3-C4 -180°; C3-C4-C5-C6 -180°; C5-C6-C7-C8 179°; C7-C8-C9-C10 105°; C8-C9-C10-O11 177°, 0.00
2: O1-C2-C3-C4 -179°; C3-C4-C5-C6 -179°; C5-C6-C7-C8 175°; C7-C8-C9-C10 96°; C8-C9-C10-O11 -69°, 0.10
3: O1-C2-C3-C4 0°; C3-C4-C5-C6 180°; C5-C6-C7-C8 -178°; C7-C8-C9-C10 -97°; C8-C9-C10-O11 65°, 0.73
4: O1-C2-C3-C4 -180°; C3-C4-C5-C6 180°; C5-C6-C7-C8 -179°; C7-C8-C9-C10 128°; C8-C9-C10-O11 61°, 1.23
5: O1-C2-C3-C4 -180°; C3-C4-C5-C6 -180°; C5-C6-C7-C8 178°; C7-C8-C9-C10 -126°; C8-C9-C10-O11 59°, 2.63

### O=C/C=C/C=C/C=C/CF

1: O1-C2-C3-C4 -180°; C3-C4-C5-C6 180°; C5-C6-C7-C8 180°; C7-C8-C9-F10 0°, 0.00
2: O1-C2-C3-C4 1°; C3-C4-C5-C6 -180°; C5-C6-C7-C8 179°; C7-C8-C9-F10 -124°, 8.10
3: O1-C2-C3-C4 180°; C3-C4-C5-C6 180°; C5-C6-C7-C8 28°; C7-C8-C9-F10 2°, 12.89
4: O1-C2-C3-C4 1°; C3-C4-C5-C6 180°; C5-C6-C7-C8 28°; C7-C8-C9-F10 1°, 20.56
5: O1-C2-C3-C4 179°; C3-C4-C5-C6 21°; C5-C6-C7-C8 32°; C7-C8-C9-F10 2°, 25.94

### O=C/C=C/C=C/C=C\CF

1: O1-C2-C3-C4 -180°; C3-C4-C5-C6 -180°; C5-C6-C7-C8 179°; C7-C8-C9-F10 130°, 0.00
2: O1-C2-C3-C4 1°; C3-C4-C5-C6 -179°; C5-C6-C7-C8 178°; C7-C8-C9-F10 133°, 7.05
3: O1-C2-C3-C4 -179°; C3-C4-C5-C6 180°; C5-C6-C7-C8 -35°; C7-C8-C9-F10 -144°, 9.81
4: O1-C2-C3-C4 179°; C3-C4-C5-C6 18°; C5-C6-C7-C8 179°; C7-C8-C9-F10 128°, 12.53
5: O1-C2-C3-C4 0°; C3-C4-C5-C6 -179°; C5-C6-C7-C8 34°; C7-C8-C9-F10 145°, 16.93

### O=C/C=C/C=C\C=C/CF

1: O1-C2-C3-C4 -180°; C3-C4-C5-C6 -180°; C5-C6-C7-C8 -179°; C7-C8-C9-F10 -133°, 0.00
2: O1-C2-C3-C4 0°; C3-C4-C5-C6 -179°; C5-C6-C7-C8 -178°; C7-C8-C9-F10 -132°, 6.46
3: O1-C2-C3-C4 179°; C3-C4-C5-C6 -177°; C5-C6-C7-C8 54°; C7-C8-C9-F10 -115°, 6.53
4: O1-C2-C3-C4 -4°; C3-C4-C5-C6 -174°; C5-C6-C7-C8 49°; C7-C8-C9-F10 134°, 12.03